Computed deprotonation enthalpies of NN=CC(N)=O (gas phase, 298.15 K, machine-learned potential, ±1.8 kJ/mol)

ion formed	atom	deprotonation enthalpy (kJ/mol)
[NH-]N=CC(N)=O	N	1472
[NH-]C(=O)C=NN	N	1473